Computed heats of reaction (gas phase, 298.15 K, from a machine-learned potential, ±0.5 kcal/mol)

{"reaction": "OB(O)C=CF + Br → OB(O)CC(F)Br", "type": "addition of hydrogen bromide to the C=C bond", "delta_h_kcal_per_mol": -14.2}
{"reaction": "OB(O)C=CF + Br → OB(O)C(Br)CF", "type": "addition of hydrogen bromide to the C=C bond", "delta_h_kcal_per_mol": -12.0}
{"reaction": "OB(O)C=C[SiH3] + Cl → OB(O)C(Cl)C[SiH3]", "type": "addition of hydrogen chloride to the C=C bond", "delta_h_kcal_per_mol": -14.5}
{"reaction": "OB(O)C=C[SiH3] + O → OB(O)C(O)C[SiH3]", "type": "addition of water to the C=C bond", "delta_h_kcal_per_mol": -8.5}